**Computed conformers (isolated molecules, atoms numbered as in the SMILES, hydrogens last, machine-learned potential, ±0.4 kJ/mol)**

**Oc1scnc1[C@@](O)(OC(F)(F)F)c1ccncn1**

conformer: shape, relative energy (kJ/mol)
1: H20-O1-C2-S3 163°; N5-C6-C7-O8 -7°; C6-C7-O8-H22 15°; C6-C7-O9-C10 -47°; C7-O9-C10-F11 85°; hydrogen bond O1-H···N19 1.73 Å; hydrogen bond O8-H···N5 1.96 Å, 0.0
2: H20-O1-C2-S3 165°; N5-C6-C7-O8 -6°; C6-C7-O8-H22 16°; C6-C7-O9-C10 -163°; C7-O9-C10-F11 -162°; hydrogen bond O1-H···N19 1.75 Å; hydrogen bond O8-H···N5 1.97 Å, 0.0
3: H20-O1-C2-S3 178°; N5-C6-C7-O8 -178°; C6-C7-O8-H22 -136°; C6-C7-O9-C10 -77°; C7-O9-C10-F11 -82°; hydrogen bond O1-H···O8 1.86 Å; hydrogen bond O8-H···N19 1.88 Å, 9.0
4: H20-O1-C2-S3 174°; N5-C6-C7-O8 -25°; C6-C7-O8-H22 27°; C6-C7-O9-C10 22°; C7-O9-C10-F11 55°; hydrogen bond O1-H···N19 1.68 Å; hydrogen bond O8-H···N5 1.93 Å, 11.9

**C=C[C@@H](OC)SC#N**

1: C1-C2-C3-O4 -8°; C2-C3-O4-C5 -169°; C2-C3-S6-C7 -59°, 0.0
2: C1-C2-C3-O4 140°; C2-C3-O4-C5 -163°; C2-C3-S6-C7 76°, 2.9
3: C1-C2-C3-O4 3°; C2-C3-O4-C5 -161°; C2-C3-S6-C7 80°, 4.8
4: C1-C2-C3-O4 12°; C2-C3-O4-C5 72°; C2-C3-S6-C7 -43°, 8.7
5: C1-C2-C3-O4 -11°; C2-C3-O4-C5 -88°; C2-C3-S6-C7 165°, 9.2

**c1ccc(Nc2cncc3c2CCCCC3)cc1**

1: C3-C4-N5-C6 -10°; C4-N5-C6-C7 -107°, 0.0
2: C3-C4-N5-C6 3°; C4-N5-C6-C7 106°, 0.5
3: C3-C4-N5-C6 146°; C4-N5-C6-C7 -24°, 5.9
4: C3-C4-N5-C6 34°; C4-N5-C6-C7 35°, 6.7

**C=C[C@@]12CCN(CSC3CCCCC3)[C@@H]1CCCSC2**

1: C1-C2-C3-C4 16°; C5-N6-C7-S8 -56°; N6-C7-S8-C9 105°; C7-S8-C9-C10 -160°; S8 on C9 equatorial, 0.0
2: C1-C2-C3-C4 40°; C5-N6-C7-S8 168°; N6-C7-S8-C9 163°; C7-S8-C9-C10 -76°; S8 on C9 equatorial, 8.7
3: C1-C2-C3-C4 106°; C5-N6-C7-S8 -61°; N6-C7-S8-C9 -159°; C7-S8-C9-C10 -157°; S8 on C9 axial, 11.7
4: C1-C2-C3-C4 105°; C5-N6-C7-S8 70°; N6-C7-S8-C9 57°; C7-S8-C9-C10 -174°; S8 on C9 axial, 13.2
5: C1-C2-C3-C4 13°; C5-N6-C7-S8 67°; N6-C7-S8-C9 -135°; C7-S8-C9-C10 73°, 14.8

**C=C[C@@]12CCN(CSC3CCCCC3)[C@H]1CCCSC2**

1: C1-C2-C3-C4 108°; C5-N6-C7-S8 -62°; N6-C7-S8-C9 -95°; C7-S8-C9-C10 -80°; S8 on C9 axial, 0.0
2: C1-C2-C3-C4 108°; C5-N6-C7-S8 -62°; N6-C7-S8-C9 -94°; C7-S8-C9-C10 -74°; S8 on C9 axial, 0.3
3: C1-C2-C3-C4 -87°; C5-N6-C7-S8 -68°; N6-C7-S8-C9 166°; C7-S8-C9-C10 -164°; S8 on C9 axial, 10.8
4: C1-C2-C3-C4 1°; C5-N6-C7-S8 -72°; N6-C7-S8-C9 -57°; C7-S8-C9-C10 174°; S8 on C9 equatorial, 12.0
5: C1-C2-C3-C4 108°; C5-N6-C7-S8 168°; N6-C7-S8-C9 -83°; C7-S8-C9-C10 76°; S8 on C9 axial, 15.6

**Cc1coc(C)c1P(C)C**

1: C5-C7-P8-C9 124°, 0.0
2: C5-C7-P8-C9 50°, 6.9
3: C5-C7-P8-C9 -16°, 9.8